**Computed geometry and vibrations (gas phase, Å, at the energy minimum)**

CO[C@@H]1CC[C@@H]2[C@@H]3SCC[C@H](P(C)C)[C@@H]3C[C@@H](F)[C@@H]21, C15H26FOPS:

Frequencies (harmonic, cm-1): 21, 45, 61, 80, 97, 104, 129, 150, 165, 181, 195, 201, 210, 226, 241, 245, 255, 262, 278, 307, 325, 340, 382, 415, 431, 440, 459, 516, 560, 570, 619, 637, 688, 705, 726, 748, 772, 781, 805, 826, 856, 870, 873, 891, 899, 910, 924, 939, 962, 964, 1005, 1015, 1022, 1030, 1035, 1050, 1089, 1097, 1106, 1129, 1136, 1147, 1166, 1185, 1187, 1189, 1206, 1218, 1222, 1239, 1241, 1250, 1289, 1293, 1303, 1312, 1314, 1319, 1326, 1332, 1334, 1339, 1342, 1356, 1361, 1374, 1387, 1392, 1396, 1399, 1435, 1465, 1469, 1471, 1475, 1478, 1479, 1485, 1489, 1498, 1501, 1505, 1516, 2970, 2999, 3000, 3005, 3018, 3019, 3022, 3025, 3030, 3032, 3038, 3048, 3051, 3058, 3063, 3078, 3099, 3104, 3106, 3108, 3110, 3115, 3125, 3129, 3138, 3148
Zero-point energy: 246.3 kcal/mol
Entropy at 298.15 K (vibrations below 60 cm^-1 counted as 60): 603.6 J/(mol K)
Rotational constants (GHz): 0.606, 0.193, 0.176

45
C15H26FOPS
C 0.5803 1.9028 -0.6391
H -2.2312 2.9108 0.9651
C -0.3966 3.9061 0.2631
F 2.7431 1.1309 -1.1629
H -0.3114 4.7736 0.9154
P 0.0033 -3.4814 -1.3899
H 1.7637 -1.3038 -0.3325
H -0.9295 -0.6396 -1.4216
C 1.6092 0.8237 -0.3970
H 1.2962 -0.6541 -1.8836
C -1.0013 -2.9489 -2.8353
H -1.7185 -1.8643 2.4260
C -0.8233 1.5699 -0.0479
C -0.3614 -0.8325 -0.5042
H 2.9512 3.9937 2.4253
C -0.0734 -2.6540 1.2656
H -1.5341 1.5970 -0.8794
C -0.6371 -2.2930 -0.1107
C 2.4039 4.2432 1.5209
H -1.7282 -2.4204 -0.0738
C -0.6308 -1.7735 2.3745
H -0.2246 -2.0633 3.3427
H -0.3197 -3.6941 1.4936
O 1.7126 3.0829 1.1211
C -1.1587 2.7387 0.8861
C 1.1278 -0.5586 -0.8090
H -0.7731 2.5498 1.8878
H -0.6082 -2.0236 -3.2539
H 1.7246 5.0724 1.7364
H -0.8780 4.2277 -0.6644
H 1.0158 -2.5785 1.2598
H -2.0530 -2.8078 -2.5764
H -2.0103 -0.0739 0.6403
S -0.2027 -0.0319 2.1631
H 1.5490 3.8635 -0.7727
H 1.9317 0.8350 0.6384
C 0.9580 3.2775 -0.0629
H 0.4913 2.0111 -1.7226
C -0.9794 -4.9652 -0.9251
C -0.9469 0.1540 0.5141
H -0.9299 -3.7155 -3.6065
H -0.5795 -5.4174 -0.0192
H 3.1100 4.5595 0.7474
H -0.8970 -5.7019 -1.7239
H -2.0339 -4.7269 -0.7721

CO[C@@H]1CC[C@@H]2[C@@H]3SCC[C@H](P(C)C)[C@@H]3C[C@H](F)[C@@H]21, C15H26FOPS:

Frequencies (harmonic, cm-1): 39, 54, 71, 84, 88, 110, 114, 127, 149, 176, 196, 201, 211, 216, 233, 233, 250, 275, 278, 305, 314, 345, 355, 414, 441, 453, 491, 532, 559, 594, 636, 672, 688, 708, 720, 726, 749, 766, 794, 826, 831, 873, 884, 886, 900, 915, 934, 944, 963, 969, 994, 1009, 1028, 1030, 1048, 1052, 1072, 1092, 1103, 1123, 1142, 1159, 1165, 1170, 1186, 1204, 1211, 1226, 1238, 1243, 1252, 1259, 1283, 1293, 1303, 1308, 1314, 1320, 1327, 1329, 1337, 1343, 1344, 1364, 1370, 1373, 1385, 1400, 1402, 1410, 1422, 1464, 1467, 1469, 1471, 1476, 1480, 1483, 1488, 1489, 1500, 1512, 1518, 2952, 2966, 2994, 3000, 3011, 3019, 3022, 3025, 3031, 3031, 3049, 3050, 3058, 3064, 3074, 3079, 3101, 3102, 3107, 3110, 3110, 3111, 3124, 3130, 3130, 3139
Zero-point energy: 246.4 kcal/mol
Entropy at 298.15 K (vibrations below 60 cm^-1 counted as 60): 606.3 J/(mol K)
Rotational constants (GHz): 0.581, 0.198, 0.165

45
C15H26FOPS
H 2.4669 -0.7518 2.3923
C -0.6995 -0.8575 2.1939
C -1.0209 -0.1271 -2.8958
C 0.5398 1.5858 -0.6234
H 1.8194 -0.0122 -1.0688
H 1.5326 2.5613 -4.9651
H -1.9378 0.3701 -2.5911
C 2.3858 2.3480 -4.3167
C -2.1220 -0.3451 2.4283
C 1.9205 -1.2939 3.1626
C 1.2343 0.8190 -2.9683
C -0.2454 -1.5922 4.8715
H -0.2937 -2.6064 4.4694
H 1.7080 -2.3045 2.8071
H -4.0878 -0.4176 1.5240
H -2.1250 0.7440 2.5008
H 3.0075 3.2355 -4.2438
C -0.2035 -0.5925 -1.6652
H 1.0801 1.2937 1.4361
C -0.1018 -0.4086 0.8499
H 0.8401 -0.9577 0.7356
H -0.0513 0.6130 -4.7273
H -3.1200 -1.8696 1.2636
H -0.6038 1.6864 1.1639
H 2.5638 -1.3591 4.0397
H -0.7382 -1.9560 2.1725
C -0.1275 0.8634 -3.6703
C -3.0791 -0.7792 1.3281
H 0.2717 -1.5416 -1.9258
H -1.3107 -0.9816 -3.5052
C -0.9636 -0.8526 -0.3408
H -2.4905 -0.7300 3.3827
F -0.5987 2.2107 -1.1499
P 0.3869 -0.3915 3.6303
H 1.8410 0.0157 -3.4121
H 0.4200 -1.5861 5.7344
H -0.5207 1.8751 -3.5849
H 1.3152 2.3490 -0.6137
H -1.2345 -1.2973 5.2173
O 1.9742 2.0182 -3.0097
H -1.1353 -1.9285 -0.2470
S -2.6243 -0.1082 -0.2834
C 0.9325 0.4365 -1.5237
C 0.2258 1.0889 0.7881
H 2.9697 1.5344 -4.7603